Calculated bonds broken and formed (gas phase, 298.15 K, bond dissociation enthalpies in kcal/mol, machine-learned potential, ±0.8 kcal/mol)

C#CC1(NC(=O)C23CCCCC2NCO3)Cc2ncc(C)nc21 + ClCl → Cl + C#CC1(NC(=O)C23CCCCC2NCO3)Cc2nc(Cl)c(C)nc21; broken H-C in C#CC1(NC(=O)C23CCCCC2NCO3)Cc2ncc(C)nc21 108.6, Cl-Cl in ClCl 57.8; formed H-Cl in Cl 103.0, C-Cl in C#CC1(NC(=O)C23CCCCC2NCO3)Cc2nc(Cl)c(C)nc21 89.6; ΔH 166.4 - 192.6 = -26.2 kcal/mol